# Fish of single atoms of Ca and F, Ca7F8, calculated

Start (Å):
F (5.89, -0.17, 0.01); Ca (4.06, 0.92, -0.04); F (2.18, 1.89, -0.03); Ca (0.36, 2.63, 0.09); F (-1.35, 1.81, -0.00); Ca (-2.83, 0.50, -0.03); F (-4.34, -0.93, 0.03); Ca (-5.86, -2.08, 0.02); F (-5.90, -0.04, 0.02); Ca (-5.88, 2.03, -0.03); F (-4.28, 0.87, -0.10); Ca (-1.18, -1.79, 0.02); F (0.26, -2.74, 0.02); Ca (2.09, -1.87, 0.05); F (3.86, -0.93, -0.13)

Relaxed: Ca7F8
Energy released: 17.5 eV, ±2%

Relaxed positions (Å):
F 5.98 1.28 -1.08
Ca 4.09 0.87 -0.61
F 2.77 2.06 0.65
Ca 1.01 1.44 1.66
F -1.03 1.99 1.40
Ca -2.21 0.77 0.08
F -3.31 -1.06 0.76
Ca -5.38 -1.95 0.86
F -6.30 -0.16 0.17
Ca -6.06 1.66 -0.93
F -3.95 1.74 -0.69
Ca -2.23 -2.88 -0.07
F -0.16 -3.32 -0.36
Ca 1.02 -1.54 -0.64
F 2.90 -0.81 -1.31

# Spring of single atoms of H, Na and O, Na8H8O9

Start (Å):
O 2.75 0.04 -0.07
H 2.03 1.61 0.38
Na 0.72 2.56 0.74
O -0.86 2.40 0.98
H -2.19 1.36 1.34
Na -2.60 -0.24 1.70
O -2.00 -1.73 2.12
H -0.51 -2.66 2.49
Na 1.07 -2.20 2.68
O 2.29 -1.28 3.20
H 2.51 0.40 3.33
Na 1.79 1.89 3.86
O 0.22 2.43 4.17
H -1.37 2.18 4.41
Na -2.34 0.97 4.81
O -2.48 -0.56 5.32
H -1.60 -2.06 5.59
Na 0.15 -2.49 6.02
O 1.58 -2.16 6.35
H 2.44 -0.74 6.64
Na 2.40 0.89 7.04
O 1.47 2.21 7.34
H -0.07 2.49 7.62
Na -1.84 1.97 7.96
O -2.56 0.50 8.37

Relaxed: Na8H8O9
Energy released: 57.4 eV, ±2%

# Table of single atoms of C, H and S, C7H6S8

Start (Å):
S (-3.04, -2.02, -0.09); C (-0.10, -1.95, -0.02); S (1.26, -2.06, -0.03); H (2.66, -2.02, 0.09); C (3.06, -0.83, -0.08); S (2.97, 0.64, -0.03); H (2.86, 2.05, -0.04); C (1.64, 1.95, 0.01); S (0.12, 1.95, 0.03); H (-1.26, 2.13, 0.12); C (-2.66, 2.15, -0.04); S (-3.01, 0.86, -0.02); H (-2.97, -0.49, 0.02); C (-2.81, -2.02, -1.42); S (-2.94, -2.05, -2.95); H (-2.94, 2.02, -1.54); C (-2.98, 2.14, -3.00); S (3.06, -2.00, -1.50); H (2.98, -2.05, -2.99); C (3.04, 1.98, -1.51); S (2.92, 1.93, -3.05)

Relaxed: C2H3S3, C2H3S, CS2 (carbon disulfide) and 2 CS
Energy released: 3122 kJ/mol, ±2%

Relaxed positions (Å):
S -3.08 -3.47 -0.33
C -0.80 -0.64 1.17
S 0.17 -1.80 1.41
H 4.13 -1.50 0.54
C 3.35 -1.04 -0.05
S 3.04 0.53 0.48
H 1.74 2.32 0.04
C 1.84 1.34 -0.41
S 0.93 0.92 -1.71
H -1.83 1.47 -0.91
C -2.85 1.49 -1.28
S -4.01 0.60 -0.27
H -3.08 0.10 0.55
C -2.28 -2.63 -1.36
S -1.49 -1.76 -2.38
H -4.05 2.33 -2.97
C -3.18 2.13 -2.37
S 2.71 -1.99 -1.33
H 1.84 -1.03 -1.77
C 4.65 2.68 -1.88
S 4.09 2.24 -3.24

Heated to 2200 K, 1.5 ps at each temperature: C2H3S3, C2H2, CS2, 2 CS and HS